# Calculated bond strengths (isolated molecules, 298.15 K, ±2 kJ/mol)

## COC(CC(F)(F)F)=NCO

{"bond": "C-O", "radicals_formed": "methyl radical, [CH3] + [O]C(CC(F)(F)F)=NCO", "bond_dissociation_enthalpy_kj_per_mol": 304.8}
{"bond": "C-N", "radicals_formed": "COC(=[N])CC(F)(F)F + [CH2]O", "bond_dissociation_enthalpy_kj_per_mol": 340.6}
{"bond": "C-H", "radicals_formed": "COC(CC(F)(F)F)=N[CH]O + hydrogen atom, [H]", "bond_dissociation_enthalpy_kj_per_mol": 343.4}
{"bond": "C-O", "radicals_formed": "[CH2]N=C(CC(F)(F)F)OC + hydroxyl radical, [OH]", "bond_dissociation_enthalpy_kj_per_mol": 360.8}
{"bond": "C-C", "radicals_formed": "[CH2]C(=NCO)OC + F[C](F)F", "bond_dissociation_enthalpy_kj_per_mol": 383.6}
{"bond": "C-C", "radicals_formed": "CO[C]=NCO + [CH2]C(F)(F)F", "bond_dissociation_enthalpy_kj_per_mol": 397.0}
{"bond": "C-O", "radicals_formed": "methoxy radical, C[O] + OCN=[C]CC(F)(F)F", "bond_dissociation_enthalpy_kj_per_mol": 406.7}
{"bond": "C-H", "radicals_formed": "COC([CH]C(F)(F)F)=NCO + hydrogen atom, [H]", "bond_dissociation_enthalpy_kj_per_mol": 410.2}
{"bond": "C-H", "radicals_formed": "[CH2]OC(CC(F)(F)F)=NCO + hydrogen atom, [H]", "bond_dissociation_enthalpy_kj_per_mol": 416.3}
{"bond": "O-H", "radicals_formed": "COC(CC(F)(F)F)=NC[O] + hydrogen atom, [H]", "bond_dissociation_enthalpy_kj_per_mol": 438.3}
{"bond": "C-F", "radicals_formed": "COC(C[C](F)F)=NCO + fluorine atom, [F]", "bond_dissociation_enthalpy_kj_per_mol": 530.9}

## COC(CC(F)F)=NCCCl

{"bond": "C-O", "radicals_formed": "methyl radical, [CH3] + [O]C(CC(F)F)=NCCCl", "bond_dissociation_enthalpy_kj_per_mol": 313.8}
{"bond": "C-C", "radicals_formed": "[CH2]N=C(CC(F)F)OC + [CH2]Cl", "bond_dissociation_enthalpy_kj_per_mol": 331.9}
{"bond": "C-N", "radicals_formed": "COC(=[N])CC(F)F + [CH2]CCl", "bond_dissociation_enthalpy_kj_per_mol": 342.4}
{"bond": "C-Cl", "radicals_formed": "[CH2]CN=C(CC(F)F)OC + chlorine atom, [Cl]", "bond_dissociation_enthalpy_kj_per_mol": 361.5}
{"bond": "C-C", "radicals_formed": "[CH2]C(=NCCCl)OC + F[CH]F", "bond_dissociation_enthalpy_kj_per_mol": 370.7}
{"bond": "C-H", "radicals_formed": "COC(CC(F)F)=N[CH]CCl + hydrogen atom, [H]", "bond_dissociation_enthalpy_kj_per_mol": 371.7}
{"bond": "C-C", "radicals_formed": "CO[C]=NCCCl + [CH2]C(F)F", "bond_dissociation_enthalpy_kj_per_mol": 403.2}
{"bond": "C-H", "radicals_formed": "COC([CH]C(F)F)=NCCCl + hydrogen atom, [H]", "bond_dissociation_enthalpy_kj_per_mol": 404.1}
{"bond": "C-O", "radicals_formed": "methoxy radical, C[O] + FC(F)C[C]=NCCCl", "bond_dissociation_enthalpy_kj_per_mol": 408.6}
{"bond": "C-H", "radicals_formed": "COC(CC(F)F)=NC[CH]Cl + hydrogen atom, [H]", "bond_dissociation_enthalpy_kj_per_mol": 415.3}
{"bond": "C-H", "radicals_formed": "[CH2]OC(CC(F)F)=NCCCl + hydrogen atom, [H]", "bond_dissociation_enthalpy_kj_per_mol": 416.1}
{"bond": "C-H", "radicals_formed": "COC(C[C](F)F)=NCCCl + hydrogen atom, [H]", "bond_dissociation_enthalpy_kj_per_mol": 428.3}
{"bond": "C-F", "radicals_formed": "COC(C[CH]F)=NCCCl + fluorine atom, [F]", "bond_dissociation_enthalpy_kj_per_mol": 507.0}

## COC(CC(F)F)=NC[SiH3]

{"bond": "C-O", "radicals_formed": "methyl radical, [CH3] + [O]C(CC(F)F)=NC[SiH3]", "bond_dissociation_enthalpy_kj_per_mol": 286.8}
{"bond": "C-Si", "radicals_formed": "[CH2]N=C(CC(F)F)OC + [SiH3]", "bond_dissociation_enthalpy_kj_per_mol": 310.2}
{"bond": "C-N", "radicals_formed": "COC(=[N])CC(F)F + [CH2][SiH3]", "bond_dissociation_enthalpy_kj_per_mol": 321.9}
{"bond": "C-C", "radicals_formed": "[CH2]C(=NC[SiH3])OC + F[CH]F", "bond_dissociation_enthalpy_kj_per_mol": 366.3}
{"bond": "C-H", "radicals_formed": "COC(CC(F)F)=N[CH][SiH3] + hydrogen atom, [H]", "bond_dissociation_enthalpy_kj_per_mol": 367.5}
{"bond": "Si-H", "radicals_formed": "COC(CC(F)F)=NC[SiH2] + hydrogen atom, [H]", "bond_dissociation_enthalpy_kj_per_mol": 388.0}
{"bond": "C-H", "radicals_formed": "COC([CH]C(F)F)=NC[SiH3] + hydrogen atom, [H]", "bond_dissociation_enthalpy_kj_per_mol": 394.8}
{"bond": "C-C", "radicals_formed": "CO[C]=NC[SiH3] + [CH2]C(F)F", "bond_dissociation_enthalpy_kj_per_mol": 401.0}
{"bond": "C-O", "radicals_formed": "methoxy radical, C[O] + FC(F)C[C]=NC[SiH3]", "bond_dissociation_enthalpy_kj_per_mol": 402.6}
{"bond": "C-H", "radicals_formed": "[CH2]OC(CC(F)F)=NC[SiH3] + hydrogen atom, [H]", "bond_dissociation_enthalpy_kj_per_mol": 415.1}
{"bond": "C-H", "radicals_formed": "COC(C[C](F)F)=NC[SiH3] + hydrogen atom, [H]", "bond_dissociation_enthalpy_kj_per_mol": 428.2}
{"bond": "C-F", "radicals_formed": "COC(C[CH]F)=NC[SiH3] + fluorine atom, [F]", "bond_dissociation_enthalpy_kj_per_mol": 507.1}

## COC(CC(N)=O)=NCC(F)(F)F

{"bond": "C-O", "radicals_formed": "methyl radical, [CH3] + NC(=O)CC([O])=NCC(F)(F)F", "bond_dissociation_enthalpy_kj_per_mol": 314.6}
{"bond": "C-C", "radicals_formed": "[CH2]C(=NCC(F)(F)F)OC + N[C]=O", "bond_dissociation_enthalpy_kj_per_mol": 337.8}
{"bond": "C-N", "radicals_formed": "COC(=[N])CC(N)=O + [CH2]C(F)(F)F", "bond_dissociation_enthalpy_kj_per_mol": 346.5}
{"bond": "C-C", "radicals_formed": "[CH2]N=C(CC(N)=O)OC + F[C](F)F", "bond_dissociation_enthalpy_kj_per_mol": 372.9}
{"bond": "C-H", "radicals_formed": "COC(CC(N)=O)=N[CH]C(F)(F)F + hydrogen atom, [H]", "bond_dissociation_enthalpy_kj_per_mol": 379.0}
{"bond": "C-H", "radicals_formed": "COC([CH]C(N)=O)=NCC(F)(F)F + hydrogen atom, [H]", "bond_dissociation_enthalpy_kj_per_mol": 379.2}
{"bond": "C-C", "radicals_formed": "CO[C]=NCC(F)(F)F + [CH2]C(N)=O", "bond_dissociation_enthalpy_kj_per_mol": 383.5}
{"bond": "C-O", "radicals_formed": "methoxy radical, C[O] + NC(=O)C[C]=NCC(F)(F)F", "bond_dissociation_enthalpy_kj_per_mol": 404.5}
{"bond": "C-H", "radicals_formed": "[CH2]OC(CC(N)=O)=NCC(F)(F)F + hydrogen atom, [H]", "bond_dissociation_enthalpy_kj_per_mol": 417.6}
{"bond": "C-N", "radicals_formed": "COC(C[C]=O)=NCC(F)(F)F + amino radical, [NH2]", "bond_dissociation_enthalpy_kj_per_mol": 420.3}
{"bond": "N-H", "radicals_formed": "COC(CC([NH])=O)=NCC(F)(F)F + hydrogen atom, [H]", "bond_dissociation_enthalpy_kj_per_mol": 475.1}
{"bond": "C-F", "radicals_formed": "COC(CC(N)=O)=NC[C](F)F + fluorine atom, [F]", "bond_dissociation_enthalpy_kj_per_mol": 533.6}

## COC(CC(N)=O)=NCCCl

{"bond": "C-O", "radicals_formed": "methyl radical, [CH3] + NC(=O)CC([O])=NCCCl", "bond_dissociation_enthalpy_kj_per_mol": 309.0}
{"bond": "C-C", "radicals_formed": "[CH2]N=C(CC(N)=O)OC + [CH2]Cl", "bond_dissociation_enthalpy_kj_per_mol": 330.9}
{"bond": "C-C", "radicals_formed": "[CH2]C(=NCCCl)OC + N[C]=O", "bond_dissociation_enthalpy_kj_per_mol": 340.3}
{"bond": "C-N", "radicals_formed": "COC(=[N])CC(N)=O + [CH2]CCl", "bond_dissociation_enthalpy_kj_per_mol": 342.5}
{"bond": "C-Cl", "radicals_formed": "[CH2]CN=C(CC(N)=O)OC + chlorine atom, [Cl]", "bond_dissociation_enthalpy_kj_per_mol": 360.1}
{"bond": "C-H", "radicals_formed": "COC(CC(N)=O)=N[CH]CCl + hydrogen atom, [H]", "bond_dissociation_enthalpy_kj_per_mol": 370.2}
{"bond": "C-H", "radicals_formed": "COC([CH]C(N)=O)=NCCCl + hydrogen atom, [H]", "bond_dissociation_enthalpy_kj_per_mol": 382.9}
{"bond": "C-C", "radicals_formed": "CO[C]=NCCCl + [CH2]C(N)=O", "bond_dissociation_enthalpy_kj_per_mol": 385.3}
{"bond": "C-O", "radicals_formed": "methoxy radical, C[O] + NC(=O)C[C]=NCCCl", "bond_dissociation_enthalpy_kj_per_mol": 403.3}
{"bond": "C-H", "radicals_formed": "COC(CC(N)=O)=NC[CH]Cl + hydrogen atom, [H]", "bond_dissociation_enthalpy_kj_per_mol": 415.0}
{"bond": "C-N", "radicals_formed": "COC(C[C]=O)=NCCCl + amino radical, [NH2]", "bond_dissociation_enthalpy_kj_per_mol": 418.6}
{"bond": "C-H", "radicals_formed": "[CH2]OC(CC(N)=O)=NCCCl + hydrogen atom, [H]", "bond_dissociation_enthalpy_kj_per_mol": 418.7}
{"bond": "N-H", "radicals_formed": "COC(CC([NH])=O)=NCCCl + hydrogen atom, [H]", "bond_dissociation_enthalpy_kj_per_mol": 476.3}

## COC(CC(N)=O)=NCOC(F)(F)F

{"bond": "C-O", "radicals_formed": "methyl radical, [CH3] + NC(=O)CC([O])=NCOC(F)(F)F", "bond_dissociation_enthalpy_kj_per_mol": 312.5}
{"bond": "C-C", "radicals_formed": "[CH2]C(=NCOC(F)(F)F)OC + N[C]=O", "bond_dissociation_enthalpy_kj_per_mol": 339.9}
{"bond": "C-N", "radicals_formed": "COC(=[N])CC(N)=O + [CH2]OC(F)(F)F", "bond_dissociation_enthalpy_kj_per_mol": 346.6}
{"bond": "C-H", "radicals_formed": "COC(CC(N)=O)=N[CH]OC(F)(F)F + hydrogen atom, [H]", "bond_dissociation_enthalpy_kj_per_mol": 366.7}
{"bond": "C-O", "radicals_formed": "[CH2]N=C(CC(N)=O)OC + [O]C(F)(F)F", "bond_dissociation_enthalpy_kj_per_mol": 371.8}
{"bond": "C-H", "radicals_formed": "COC([CH]C(N)=O)=NCOC(F)(F)F + hydrogen atom, [H]", "bond_dissociation_enthalpy_kj_per_mol": 379.2}
{"bond": "C-C", "radicals_formed": "CO[C]=NCOC(F)(F)F + [CH2]C(N)=O", "bond_dissociation_enthalpy_kj_per_mol": 384.0}
{"bond": "C-O", "radicals_formed": "methoxy radical, C[O] + NC(=O)C[C]=NCOC(F)(F)F", "bond_dissociation_enthalpy_kj_per_mol": 405.1}
{"bond": "C-H", "radicals_formed": "[CH2]OC(CC(N)=O)=NCOC(F)(F)F + hydrogen atom, [H]", "bond_dissociation_enthalpy_kj_per_mol": 418.2}
{"bond": "C-N", "radicals_formed": "COC(C[C]=O)=NCOC(F)(F)F + amino radical, [NH2]", "bond_dissociation_enthalpy_kj_per_mol": 419.7}
{"bond": "C-O", "radicals_formed": "COC(CC(N)=O)=NC[O] + F[C](F)F", "bond_dissociation_enthalpy_kj_per_mol": 424.5}
{"bond": "N-H", "radicals_formed": "COC(CC([NH])=O)=NCOC(F)(F)F + hydrogen atom, [H]", "bond_dissociation_enthalpy_kj_per_mol": 475.3}
{"bond": "C-F", "radicals_formed": "COC(CC(N)=O)=NCO[C](F)F + fluorine atom, [F]", "bond_dissociation_enthalpy_kj_per_mol": 534.1}

## COC(CC1CC1)=NCO

{"bond": "C-O", "radicals_formed": "methyl radical, [CH3] + [O]C(CC1CC1)=NCO", "bond_dissociation_enthalpy_kj_per_mol": 295.9}
{"bond": "C-N", "radicals_formed": "COC(=[N])CC1CC1 + [CH2]O", "bond_dissociation_enthalpy_kj_per_mol": 333.6}
{"bond": "C-H", "radicals_formed": "COC(CC1CC1)=N[CH]O + hydrogen atom, [H]", "bond_dissociation_enthalpy_kj_per_mol": 349.4}
{"bond": "C-O", "radicals_formed": "[CH2]N=C(CC1CC1)OC + hydroxyl radical, [OH]", "bond_dissociation_enthalpy_kj_per_mol": 362.3}
{"bond": "C-H", "radicals_formed": "COC([CH]C1CC1)=NCO + hydrogen atom, [H]", "bond_dissociation_enthalpy_kj_per_mol": 372.6}
{"bond": "C-C", "radicals_formed": "CO[C]=NCO + [CH2]C1CC1", "bond_dissociation_enthalpy_kj_per_mol": 383.9}
{"bond": "C-C", "radicals_formed": "[CH2]C(=NCO)OC + [CH]1CC1", "bond_dissociation_enthalpy_kj_per_mol": 384.2}
{"bond": "C-O", "radicals_formed": "methoxy radical, C[O] + OCN=[C]CC1CC1", "bond_dissociation_enthalpy_kj_per_mol": 405.0}
{"bond": "C-H", "radicals_formed": "[CH2]OC(CC1CC1)=NCO + hydrogen atom, [H]", "bond_dissociation_enthalpy_kj_per_mol": 414.5}
{"bond": "O-H", "radicals_formed": "COC(CC1CC1)=NC[O] + hydrogen atom, [H]", "bond_dissociation_enthalpy_kj_per_mol": 441.0}
{"bond": "C-H", "radicals_formed": "COC(C[C]1CC1)=NCO + hydrogen atom, [H]", "bond_dissociation_enthalpy_kj_per_mol": 446.8}
{"bond": "C-H", "radicals_formed": "COC(CC1[CH]C1)=NCO + hydrogen atom, [H]", "bond_dissociation_enthalpy_kj_per_mol": 454.9}

## COC(CCC#N)=NCO

{"bond": "C-O", "radicals_formed": "methyl radical, [CH3] + N#CCCC([O])=NCO", "bond_dissociation_enthalpy_kj_per_mol": 305.3}
{"bond": "C-C", "radicals_formed": "[CH2]C(=NCO)OC + [CH2]C#N", "bond_dissociation_enthalpy_kj_per_mol": 321.1}
{"bond": "C-N", "radicals_formed": "COC(=[N])CCC#N + [CH2]O", "bond_dissociation_enthalpy_kj_per_mol": 341.2}
{"bond": "C-H", "radicals_formed": "COC(CCC#N)=N[CH]O + hydrogen atom, [H]", "bond_dissociation_enthalpy_kj_per_mol": 353.2}
{"bond": "C-O", "radicals_formed": "[CH2]N=C(CCC#N)OC + hydroxyl radical, [OH]", "bond_dissociation_enthalpy_kj_per_mol": 367.5}
{"bond": "C-H", "radicals_formed": "COC(C[CH]C#N)=NCO + hydrogen atom, [H]", "bond_dissociation_enthalpy_kj_per_mol": 392.4}
{"bond": "C-H", "radicals_formed": "COC([CH]CC#N)=NCO + hydrogen atom, [H]", "bond_dissociation_enthalpy_kj_per_mol": 398.3}
{"bond": "C-C", "radicals_formed": "CO[C]=NCO + [CH2]CC#N", "bond_dissociation_enthalpy_kj_per_mol": 401.1}
{"bond": "C-O", "radicals_formed": "methoxy radical, C[O] + N#CCC[C]=NCO", "bond_dissociation_enthalpy_kj_per_mol": 405.8}
{"bond": "C-H", "radicals_formed": "[CH2]OC(CCC#N)=NCO + hydrogen atom, [H]", "bond_dissociation_enthalpy_kj_per_mol": 414.8}
{"bond": "O-H", "radicals_formed": "COC(CCC#N)=NC[O] + hydrogen atom, [H]", "bond_dissociation_enthalpy_kj_per_mol": 439.9}
{"bond": "C-C", "radicals_formed": "[CH2]CC(=NCO)OC + [C]#N", "bond_dissociation_enthalpy_kj_per_mol": 509.4}